Enthalpies of isomers, computed (gas phase, 298.15 K)

**C8H18O2Si (±0.2 kcal/mol)**

isomer: ΔH relative to the lowest isomer listed (kcal/mol)
C[C@H](CO)[C@@H]1O[C@H]1[Si](C)(C)C: 0.1
C[C@H](CO)[C@H]1O[C@@H]1[Si](C)(C)C: 0.0
C[C@H](CO)[C@H]1O[C@H]1[Si](C)(C)C: 1.4
C[C@H](CO)[C@@H]1O[C@@H]1[Si](C)(C)C: 2.7

**C5H9ClOS (±0.18 kcal/mol)**

CS/C=C\OCCCl: 1.2
CS/C=C/OCCCl: 0.0

**C6H10O3 (±0.19 kcal/mol)**

O=C(O)[C@H]1CC[C@@H](O)C1: 0.0
O=C(O)[C@H]1CC[C@H](O)C1: 1.4

**C16H17NO (±0.8 kcal/mol)**

COc1ccc([C@H]2N[C@@H]2c2ccc(C)cc2)cc1: 22.1
c1ccc(O[C@H]2CC[C@@H](c3ccncc3)C2)cc1: 0.0
CC(=O)C[C@H]1CCC=C[C@@H]1c1ccc(C#N)cc1: 0.3
C=C[C@H](C[C@@H](C=C)c1ccc(C#N)cc1)C(C)=O: 23.1
COc1ccc([C@H]2C[C@@H]2c2ccc(N)cc2)cc1: 16.6
Nc1ccc([C@H]2CC[C@@H]2Oc2ccccc2)cc1: 10.9

**C12H14O4S (±0.3 kcal/mol)**

Cc1ccc(/C(O)=C\C(=O)CS(C)(=O)=O)cc1: 12.5
Cc1ccc(/C(O)=C/C(=O)CS(C)(=O)=O)cc1: 0.0

**C6H7ClO (±0.18 kcal/mol)**

C#CCO/C=C/CCl: 0.0
C#CCO/C=C\CCl: 1.0

**C10H8BrF3O2 (±0.7 kcal/mol)**

O=C(O)[C@H](Br)Cc1ccc(C(F)(F)F)cc1: 0.0
O=C(CBr)OCc1ccc(C(F)(F)F)cc1: 12.1

**C15H25N5S (±0.3 kcal/mol)**

CN(C)[C@]1(S[C@H]2CCCNc3nccnc32)CCCCN1: 2.0
CN(C)[C@]1(S[C@@H]2CCCNc3nccnc32)CCCCN1: 0.0